# Computed reaction enthalpies from bond strengths (gas phase, 298.15 K, bond dissociation enthalpies in kJ/mol, machine-learned potential, ±3 kJ/mol)

CCc1ccc2cccc([N+](=O)[O-])c2c1 + chloromethane, CCl → methane, C + CCc1ccc2cc(Cl)cc([N+](=O)[O-])c2c1
Broken: H-C in CCc1ccc2cccc([N+](=O)[O-])c2c1 476.0, C-Cl in chloromethane, CCl 349.7
Formed: H-C in methane, C 438.0, C-Cl in CCc1ccc2cc(Cl)cc([N+](=O)[O-])c2c1 404.3
ΔH = 825.7 - 842.3 = -16.6 kJ/mol

CCc1ccc2ccccc2c1 + chlorine, ClCl → hydrogen chloride, Cl + CC(Cl)c1ccc2ccccc2c1
Broken: H-C in CCc1ccc2ccccc2c1 361.5, Cl-Cl in chlorine, ClCl 242.0
Formed: H-Cl in hydrogen chloride, Cl 431.1, C-Cl in CC(Cl)c1ccc2ccccc2c1 299.6
ΔH = 603.5 - 730.7 = -127.2 kJ/mol

CCc1cccc2ccc(C(=O)O)cc12 + hydrogen bromide, Br → CCc1cccc2ccc(Br)cc12 + formic acid, O=CO
Broken: C-C in CCc1cccc2ccc(C(=O)O)cc12 449.5, Br-H in hydrogen bromide, Br 364.7
Formed: C-Br in CCc1cccc2ccc(Br)cc12 344.7, C-H in formic acid, O=CO 411.6
ΔH = 814.2 - 756.3 = 57.9 kJ/mol

CCc1cccc2ccc(C(=O)OC)cc12 + chlorine, ClCl → COC(=O)c1ccc2cccc(Cl)c2c1 + chloroethane, CCCl
Broken: C-C in CCc1cccc2ccc(C(=O)OC)cc12 428.8, Cl-Cl in chlorine, ClCl 242.0
Formed: C-Cl in COC(=O)c1ccc2cccc(Cl)c2c1 406.2, C-Cl in chloroethane, CCCl 354.2
ΔH = 670.8 - 760.4 = -89.6 kJ/mol

CCc1cccc2ccc(C(C)=O)cc12 + chloromethane, CCl → acetone, CC(C)=O + CCc1cccc2ccc(Cl)cc12
Broken: C-C in CCc1cccc2ccc(C(C)=O)cc12 412.2, C-Cl in chloromethane, CCl 349.7
Formed: C-C in acetone, CC(C)=O 352.2, C-Cl in CCc1cccc2ccc(Cl)cc12 406.5
ΔH = 761.9 - 758.7 = 3.2 kJ/mol